Calculated reaction thermochemistry (isolated molecules, 298.15 K, machine-learned potential, ±0.6 kcal/mol)

{"reaction": "C=CCNCCl + O -> OCCCNCCl", "reaction_enthalpy_kcal_per_mol": -10.0, "gibbs_energy_of_reaction_kcal_per_mol": 1.6}
{"reaction": "C=CCNCCl + O -> CC(O)CNCCl", "reaction_enthalpy_kcal_per_mol": -14.1, "gibbs_energy_of_reaction_kcal_per_mol": -2.8}
{"reaction": "C=CCNCCl + ClCl -> C=CCNC(Cl)Cl + Cl", "reaction_enthalpy_kcal_per_mol": -26.5, "gibbs_energy_of_reaction_kcal_per_mol": -25.9}
{"reaction": "C=CCNCCl + Cl -> ClCCCNCCl", "reaction_enthalpy_kcal_per_mol": -14.5, "gibbs_energy_of_reaction_kcal_per_mol": -4.1}
{"reaction": "C=CCNCCl + ClCl -> C=CC(Cl)NCCl + Cl", "reaction_enthalpy_kcal_per_mol": -30.4, "gibbs_energy_of_reaction_kcal_per_mol": -29.9}
{"reaction": "C=CCNCCl + O -> C=CCNCO + Cl", "reaction_enthalpy_kcal_per_mol": 6.3, "gibbs_energy_of_reaction_kcal_per_mol": 7.1}
{"reaction": "C=CCNCCl + BrBr -> ClCNCC(Br)CBr", "reaction_enthalpy_kcal_per_mol": -29.3, "gibbs_energy_of_reaction_kcal_per_mol": -17.7}
{"reaction": "C=CCNCCl + [H][H] -> CCCNCCl", "reaction_enthalpy_kcal_per_mol": -30.3, "gibbs_energy_of_reaction_kcal_per_mol": -22.0}
{"reaction": "C=CCNCF + Br -> FCNCCCBr", "reaction_enthalpy_kcal_per_mol": -16.6, "gibbs_energy_of_reaction_kcal_per_mol": -5.8}
{"reaction": "C=CCNCF + Cl -> FCNCCCCl", "reaction_enthalpy_kcal_per_mol": -15.7, "gibbs_energy_of_reaction_kcal_per_mol": -4.6}
{"reaction": "C=CCNCF + BrBr -> FCNCC(Br)CBr", "reaction_enthalpy_kcal_per_mol": -30.8, "gibbs_energy_of_reaction_kcal_per_mol": -19.1}
{"reaction": "C=CCNCF + C -> C=CC + CNCF", "reaction_enthalpy_kcal_per_mol": 3.7, "gibbs_energy_of_reaction_kcal_per_mol": 1.9}
{"reaction": "C=CCNCF + O -> OCCCNCF", "reaction_enthalpy_kcal_per_mol": -8.8, "gibbs_energy_of_reaction_kcal_per_mol": 3.0}
{"reaction": "C=CCNCF + C -> C=C + CCNCF", "reaction_enthalpy_kcal_per_mol": 4.6, "gibbs_energy_of_reaction_kcal_per_mol": 3.8}
{"reaction": "C=CCNCF + C=CC=C -> FCNCC1CC=CCC1", "reaction_enthalpy_kcal_per_mol": -39.9, "gibbs_energy_of_reaction_kcal_per_mol": -25.1}
{"reaction": "C=CCNCF + ClCl -> C=CCNC(F)Cl + Cl", "reaction_enthalpy_kcal_per_mol": -30.2, "gibbs_energy_of_reaction_kcal_per_mol": -29.7}
{"reaction": "C=CCNCN + ClCl -> C=CC(Cl)NCN + Cl", "reaction_enthalpy_kcal_per_mol": -35.7, "gibbs_energy_of_reaction_kcal_per_mol": -35.1}
{"reaction": "C=CCNCN + BrBr -> NCNCC(Br)CBr", "reaction_enthalpy_kcal_per_mol": -31.2, "gibbs_energy_of_reaction_kcal_per_mol": -19.9}
{"reaction": "C=CCNCN + ClCl -> C=CCNC(N)Cl + Cl", "reaction_enthalpy_kcal_per_mol": -37.8, "gibbs_energy_of_reaction_kcal_per_mol": -37.2}
{"reaction": "C=CCNCN + O -> NCNCCCO", "reaction_enthalpy_kcal_per_mol": -11.9, "gibbs_energy_of_reaction_kcal_per_mol": -0.2}
{"reaction": "C=CCNCN + [H][H] -> CCCNCN", "reaction_enthalpy_kcal_per_mol": -30.7, "gibbs_energy_of_reaction_kcal_per_mol": -22.3}
{"reaction": "C=CCNCN + Br -> NCNCCCBr", "reaction_enthalpy_kcal_per_mol": -18.4, "gibbs_energy_of_reaction_kcal_per_mol": -7.5}
{"reaction": "C=CCNCN + C=CC=C -> NCNCC1CC=CCC1", "reaction_enthalpy_kcal_per_mol": -40.2, "gibbs_energy_of_reaction_kcal_per_mol": -25.5}
{"reaction": "C=CCNCN + Br -> CC(Br)CNCN", "reaction_enthalpy_kcal_per_mol": -20.9, "gibbs_energy_of_reaction_kcal_per_mol": -10.1}
{"reaction": "C=CCNCN(C)C + Cl -> CC(Cl)CNCN(C)C", "reaction_enthalpy_kcal_per_mol": -18.8, "gibbs_energy_of_reaction_kcal_per_mol": -7.5}
{"reaction": "C=CCNCN(C)C + Cl -> CN(C)CNCCCCl", "reaction_enthalpy_kcal_per_mol": -15.2, "gibbs_energy_of_reaction_kcal_per_mol": -4.2}
{"reaction": "C=CCNCN(C)C + O -> CN(C)CNCCCO", "reaction_enthalpy_kcal_per_mol": -11.1, "gibbs_energy_of_reaction_kcal_per_mol": 0.8}
{"reaction": "C=CCNCN(C)C + C=CC=C -> CN(C)CNCC1CC=CCC1", "reaction_enthalpy_kcal_per_mol": -39.5, "gibbs_energy_of_reaction_kcal_per_mol": -24.4}
{"reaction": "C=CCNCN(C)C + O -> CC(O)CNCN(C)C", "reaction_enthalpy_kcal_per_mol": -15.1, "gibbs_energy_of_reaction_kcal_per_mol": -3.4}
{"reaction": "C=CCNCN(C)C + C -> C=C + CCNCN(C)C", "reaction_enthalpy_kcal_per_mol": 4.9, "gibbs_energy_of_reaction_kcal_per_mol": 4.0}
{"reaction": "C=CCNCN(C)C + C -> C=CC + CNCN(C)C", "reaction_enthalpy_kcal_per_mol": 4.0, "gibbs_energy_of_reaction_kcal_per_mol": 2.2}
{"reaction": "C=CCNCN(C)C + Br -> CN(C)CNCCCBr", "reaction_enthalpy_kcal_per_mol": -17.5, "gibbs_energy_of_reaction_kcal_per_mol": -6.1}
{"reaction": "C=CCNCOC(C)=O + ClCl -> C=CCNCOC(=O)CCl + Cl", "reaction_enthalpy_kcal_per_mol": -22.1, "gibbs_energy_of_reaction_kcal_per_mol": -21.3}
{"reaction": "C=CCNCOC(C)=O + Cl -> CC(=O)OCNCC(C)Cl", "reaction_enthalpy_kcal_per_mol": -18.4, "gibbs_energy_of_reaction_kcal_per_mol": -7.6}
{"reaction": "C=CCNCOC(C)=O + O -> CC(=O)OCNCC(C)O", "reaction_enthalpy_kcal_per_mol": -15.6, "gibbs_energy_of_reaction_kcal_per_mol": -4.1}
{"reaction": "C=CCNCOC(C)=O + [H][H] -> CCCNCOC(C)=O", "reaction_enthalpy_kcal_per_mol": -31.2, "gibbs_energy_of_reaction_kcal_per_mol": -22.9}
{"reaction": "C=CCNCOC(C)=O + O -> CC(=O)OCNCCCO", "reaction_enthalpy_kcal_per_mol": -9.8, "gibbs_energy_of_reaction_kcal_per_mol": 1.6}
{"reaction": "C=CCNCOC(C)=O + C=CC=C -> CC(=O)OCNCC1CC=CCC1", "reaction_enthalpy_kcal_per_mol": -40.5, "gibbs_energy_of_reaction_kcal_per_mol": -25.5}
{"reaction": "C=CCNCOC(C)=O + Cl -> CC(=O)OCNCCCCl", "reaction_enthalpy_kcal_per_mol": -15.7, "gibbs_energy_of_reaction_kcal_per_mol": -4.9}
{"reaction": "C=CCNCOC(C)=O + Br -> CC(=O)OCNCCCBr", "reaction_enthalpy_kcal_per_mol": -17.9, "gibbs_energy_of_reaction_kcal_per_mol": -6.8}
{"reaction": "C=CCNCSC + ClCl -> C=CCNC(Cl)SC + Cl", "reaction_enthalpy_kcal_per_mol": -32.6, "gibbs_energy_of_reaction_kcal_per_mol": -32.0}
{"reaction": "C=CCNCSC + C -> C=C + CCNCSC", "reaction_enthalpy_kcal_per_mol": 4.9, "gibbs_energy_of_reaction_kcal_per_mol": 3.7}
{"reaction": "C=CCNCSC + Cl -> CSCNCCCCl", "reaction_enthalpy_kcal_per_mol": -14.7, "gibbs_energy_of_reaction_kcal_per_mol": -4.0}
{"reaction": "C=CCNCSC + O -> CSCNCC(C)O", "reaction_enthalpy_kcal_per_mol": -13.9, "gibbs_energy_of_reaction_kcal_per_mol": -2.6}
{"reaction": "C=CCNCSC + BrBr -> CSCNCC(Br)CBr", "reaction_enthalpy_kcal_per_mol": -31.4, "gibbs_energy_of_reaction_kcal_per_mol": -19.4}
{"reaction": "C=CCNCSC + Br -> CSCNCC(C)Br", "reaction_enthalpy_kcal_per_mol": -19.6, "gibbs_energy_of_reaction_kcal_per_mol": -8.8}
{"reaction": "C=CCNCSC + ClCl -> C=CC(Cl)NCSC + Cl", "reaction_enthalpy_kcal_per_mol": -34.5, "gibbs_energy_of_reaction_kcal_per_mol": -33.8}
{"reaction": "C=CCNCSC + [H][H] -> CCCNCSC", "reaction_enthalpy_kcal_per_mol": -30.2, "gibbs_energy_of_reaction_kcal_per_mol": -21.9}
{"reaction": "C=CCNCc1ccccc1 + ClCl -> C=CC(Cl)NCc1ccccc1 + Cl", "reaction_enthalpy_kcal_per_mol": -35.8, "gibbs_energy_of_reaction_kcal_per_mol": -34.8}
{"reaction": "C=CCNCc1ccccc1 + C -> C=CCNC + Cc1ccccc1", "reaction_enthalpy_kcal_per_mol": 4.3, "gibbs_energy_of_reaction_kcal_per_mol": 1.4}
{"reaction": "C=CCNCc1ccccc1 + Br -> CC(Br)CNCc1ccccc1", "reaction_enthalpy_kcal_per_mol": -20.7, "gibbs_energy_of_reaction_kcal_per_mol": -9.3}
{"reaction": "C=CCNCc1ccccc1 + O -> CC(O)CNCc1ccccc1", "reaction_enthalpy_kcal_per_mol": -14.3, "gibbs_energy_of_reaction_kcal_per_mol": -2.5}
{"reaction": "C=CCNCc1ccccc1 + ClCl -> C=CCNCc1ccccc1Cl + Cl", "reaction_enthalpy_kcal_per_mol": -30.5, "gibbs_energy_of_reaction_kcal_per_mol": -29.4}
{"reaction": "C=CCNCc1ccccc1 + Cl -> ClCCCNCc1ccccc1", "reaction_enthalpy_kcal_per_mol": -15.7, "gibbs_energy_of_reaction_kcal_per_mol": -4.3}
{"reaction": "C=CCNCc1ccccc1 + O[N+](=O)[O-] -> C=CCNCc1ccc([N+](=O)[O-])cc1 + O", "reaction_enthalpy_kcal_per_mol": -31.0, "gibbs_energy_of_reaction_kcal_per_mol": -29.1}
{"reaction": "C=CCNCc1ccccc1 + Br -> BrCCCNCc1ccccc1", "reaction_enthalpy_kcal_per_mol": -17.5, "gibbs_energy_of_reaction_kcal_per_mol": -6.5}